Proton affinities (calculated, isolated molecules, 298.15 K, from a machine-learned potential, ±0.5 kcal/mol)

**CC(=O)ON=CCO**

ion formed	atom	proton affinity (kcal/mol)
CC(=O)O[NH+]=CCO	N	212.2
CC(=[OH+])ON=CCO	O	205.7
CC(=O)[OH+]N=CCO	O	188.3

**CC(=O)ON=CF**

ion formed	atom	proton affinity (kcal/mol)
CC(=O)O[NH+]=CF	N	195.4

**CC(=O)ON=CP(C)C**

ion formed	atom	proton affinity (kcal/mol)
CC(=O)ON=C[PH+](C)C	P	219.9
CC(=O)O[NH+]=CP(C)C	N	214.9
CC(=[OH+])ON=CP(C)C	O	210.3
CC(=O)[OH+]N=CP(C)C	O	186.1

**CC(=O)ON=CS**

ion formed	atom	proton affinity (kcal/mol)
CC(=O)O[NH+]=CS	N	207.7
CC(=[OH+])ON=CS	O	204.2
CC(=O)[OH+]N=CS	O	176.4
CC(=O)ON=C[SH2+]	S	171.8

**CC=NOC(=O)CCl**

ion formed	atom	proton affinity (kcal/mol)
CC=[NH+]OC(=O)CCl	N	205.0
CC=NOC(=[OH+])CCl	O	200.6
CC=N[OH+]C(=O)CCl	O	177.2

**CC=NOC(=O)CO**

ion formed	atom	proton affinity (kcal/mol)
CC=[NH+]OC(=O)CO	N	205.0
CC=NOC(=[OH+])CO	O	203.2
CC=N[OH+]C(=O)CO	O	181.6

**CCC(=O)ON=CF**

ion formed	atom	proton affinity (kcal/mol)
CCC(=[OH+])ON=CF	O	198.8
CCC(=O)O[NH+]=CF	N	196.9

**CCC=NOC(C)=O**

ion formed	atom	proton affinity (kcal/mol)
CCC=[NH+]OC(C)=O	N	211.5
CCC=NOC(C)=[OH+]	O	208.4
CCC=N[OH+]C(C)=O	O	181.9

**COC=NOC(C)=O**

ion formed	atom	proton affinity (kcal/mol)
COC=[NH+]OC(C)=O	N	211.5

**COCC(=O)ON=CO**

ion formed	atom	proton affinity (kcal/mol)
COCC(=O)O[NH+]=CO	N	204.9
COCC(=[OH+])ON=CO	O	203.1
C[OH+]CC(=O)ON=CO	O	197.5
COCC(=O)[OH+]N=CO	O	182.7

**CSC=NOC(C)=O**

ion formed	atom	proton affinity (kcal/mol)
CSC=[NH+]OC(C)=O	N	213.9
CSC=NOC(C)=[OH+]	O	209.0
C[SH+]C=NOC(C)=O	S	185.3
CSC=N[OH+]C(C)=O	O	181.8

**O=C(CCF)ON=CS**

ion formed	atom	proton affinity (kcal/mol)
O=C(CCF)O[NH+]=CS	N	206.7
[OH+]=C(CCF)ON=CS	O	202.8
O=C(CCF)[OH+]N=CS	O	181.3
O=C(CCF)ON=C[SH2+]	S	175.2